Reaction enthalpies from bond strengths (calculated, isolated molecules, 298.15 K, bond dissociation enthalpies in kJ/mol, ±2 kJ/mol)

CC(=O)NCC(C)CNC(C)=O + hydrogen chloride, Cl → chloromethane, CCl + CC(=O)NCCCNC(C)=O: ΔH 39 kJ/mol
  broken: C-C in CC(=O)NCC(C)CNC(C)=O 382, Cl-H in hydrogen chloride, Cl 431
  formed: C-Cl in chloromethane, CCl 350, C-H in CC(=O)NCCCNC(C)=O 424